## Calculated vibrations of C#CC[C@@H](O)/C=C\CCO, C8H12O2 (gas phase, harmonic)

Frequencies (harmonic, cm-1): 59, 84, 132, 144, 182, 213, 240, 306, 334, 369, 386, 440, 525, 536, 637, 658, 679, 686, 699, 770, 821, 856, 896, 918, 969, 1005, 1014, 1056, 1075, 1085, 1148, 1193, 1239, 1251, 1277, 1294, 1355, 1361, 1370, 1391, 1406, 1442, 1466, 1480, 1495, 1514, 1710, 2169, 3032, 3037, 3052, 3054, 3104, 3110, 3124, 3134, 3150, 3458, 3629, 3771
Zero-point energy: 490 kJ/mol
Entropy at 298.15 K (vibrations below 60 cm^-1 counted as 60): 421.0 J/(mol K)
Rotational constants (GHz): 1.772, 1.081, 0.872